# Conformers of CS/C=C/[C@H](C=O)CCl (computed, gas phase, atoms numbered as in the SMILES, hydrogens last, ±0.4 kJ/mol)

conformer: shape | relative energy (kJ/mol)
1: C1-S2-C3-C4 149°; C3-C4-C5-C6 -108°; C4-C5-C6-O7 -118°; C4-C5-C8-Cl9 -65° | 0.0
2: C1-S2-C3-C4 174°; C3-C4-C5-C6 37°; C4-C5-C6-O7 -99°; C4-C5-C8-Cl9 -167° | 3.1
3: C1-S2-C3-C4 -151°; C3-C4-C5-C6 26°; C4-C5-C6-O7 -118°; C4-C5-C8-Cl9 -63° | 3.6
4: C1-S2-C3-C4 -147°; C3-C4-C5-C6 118°; C4-C5-C6-O7 -128°; C4-C5-C8-Cl9 -69° | 4.4
5: C1-S2-C3-C4 147°; C3-C4-C5-C6 -105°; C4-C5-C6-O7 -146°; C4-C5-C8-Cl9 56° | 4.8